**Calculated electron affinities of radicals (isolated molecules, 298.15 K, machine-learned potential, ±0.5 kcal/mol)**

radical	anion	electron affinity (kcal/mol)
[NH]C(=O)C1CCN(Br)C1	[NH-]C(=O)C1CCN(Br)C1	73.9